Bond dissociation enthalpies of CN(C)CCBr, computed (gas phase, 298.15 K, some bonds left out, machine-learned potential, ±0.4 kcal/mol)

| bond | radicals formed | bond dissociation enthalpy (kcal/mol) |
| --- | --- | --- |
| C-H | CN(C)C[CH]Br + hydrogen atom, [H] | 98.6 |
| C-H | [CH2]N(C)CCBr + hydrogen atom, [H] | 92.0 |
| C-C | [CH2]N(C)C + [CH2]Br | 80.9 |
| C-N | methyl radical, [CH3] + C[N]CCBr | 77.6 |
| C-N | C[N]C + [CH2]CBr | 76.6 |
| C-Br | [CH2]CN(C)C + bromine atom, [Br] | 70.4 |